Bonds broken and formed, computed (isolated molecules, 298.15 K, bond dissociation enthalpies in kJ/mol, from a machine-learned potential, ±2 kJ/mol)

COc1nc(-c2ccccc2)co1 + F -> Fc1nc(-c2ccccc2)co1 + CO
Broken: C-O in COc1nc(-c2ccccc2)co1 473, F-H in F 570
Formed: C-F in Fc1nc(-c2ccccc2)co1 550, O-H in CO 438
ΔH = 1043 - 988 = 55 kJ/mol